## Geometry (computed, gas phase, Å, at the energy minimum)

### C[S@](=O)[C@@H]1CN1c1ccc(C(F)(F)F)cc1, C10H10F3NOS

26
C[S@](=O)[C@@H]1CN1c1ccc(C(F)(F)F)cc1
H 3.29 -1.42 -0.03
C 1.27 -1.91 0.70
H 2.00 -1.63 -1.35
H -0.19 2.15 -2.94
H 1.10 -0.39 2.99
H 1.20 -1.57 4.33
H -1.15 -0.43 1.16
C -1.68 1.56 -1.53
F -2.95 3.54 -1.57
C 0.90 -1.41 3.30
N 1.40 -0.50 0.42
F -3.95 1.72 -2.11
H 0.37 -2.42 0.37
H -0.15 -1.68 3.17
C 0.62 0.89 -1.42
C -2.78 2.36 -2.17
C -1.95 0.84 -0.37
O 3.31 -1.99 2.39
F -2.52 2.61 -3.46
C 2.25 -1.44 -0.31
C -0.94 0.13 0.26
H -2.96 0.82 0.03
C 0.35 0.15 -0.26
S 1.92 -2.49 2.28
C -0.39 1.59 -2.05
H 1.63 0.91 -1.81

Rotational constants (GHz): 1.516, 0.178, 0.168

### C[S@](=O)[C@H]1CN1c1ccc(N)cc1, C9H12N2OS

25
C[S@](=O)[C@H]1CN1c1ccc(N)cc1
H -4.23 -1.60 -1.42
H 3.47 -1.83 2.37
C -1.77 0.40 -2.20
H -2.37 -2.04 0.07
H -0.03 1.66 -2.21
N 1.30 0.71 -0.13
H -0.22 -1.23 0.94
C 2.61 -1.30 1.96
H -2.19 0.85 -3.08
H -4.16 -0.48 -2.64
O 3.04 0.89 3.38
N -3.64 -1.15 -2.10
C 1.47 0.99 1.27
H 2.38 2.57 0.00
C -0.55 0.85 -1.71
S 3.03 0.45 1.96
H 0.63 0.87 1.95
C -0.65 -0.77 0.06
C -1.87 -1.22 -0.44
C -2.44 -0.65 -1.57
C 0.02 0.28 -0.58
H 0.57 2.72 0.27
H 2.42 -1.61 0.94
H 1.75 -1.45 2.61
C 1.45 2.10 0.29

Rotational constants (GHz): 2.031, 0.323, 0.293

### C[S@](=O)[C@@H]1CN1c1ccc(N)cc1, C9H12N2OS

25
C[S@](=O)[C@@H]1CN1c1ccc(N)cc1
C 1.12 -1.51 -0.07
S -3.52 0.58 0.93
C -1.94 -1.60 0.09
C -2.51 1.85 1.69
C 2.82 -0.05 -0.98
H 0.00 1.68 -0.20
C 0.67 0.83 -0.31
H -2.16 2.54 0.92
C 1.94 1.02 -0.83
C -2.18 -0.14 -0.05
C 0.24 -0.44 0.07
N -1.03 -0.62 0.68
H -3.14 2.37 2.40
H -1.67 1.36 2.19
H 2.26 2.01 -1.13
H -1.60 -2.12 -0.80
H 4.22 0.95 -2.04
H 4.54 -0.67 -1.87
H -2.03 0.33 -1.01
H 0.80 -2.50 0.24
O -3.86 -0.39 1.99
C 2.39 -1.32 -0.59
H 3.06 -2.16 -0.68
H -2.53 -2.15 0.80
N 4.13 0.15 -1.44

Rotational constants (GHz): 2.132, 0.329, 0.298

### C[S@](=O)[C@H]1CN1c1ccco1, C7H9NO2S

20
C[S@](=O)[C@H]1CN1c1ccco1
H 2.98 0.47 3.04
H -1.65 1.16 1.53
H -0.63 1.33 -0.73
H 0.04 0.19 -2.95
C -0.51 -0.73 -2.74
O -2.64 0.83 -2.69
C 2.32 0.19 2.25
H -0.78 -1.23 -3.66
N -0.74 -0.51 0.47
H 0.24 0.45 3.09
C 2.68 -0.23 1.01
H -2.80 -0.15 0.95
C 0.50 -0.23 1.05
C 0.88 0.19 2.28
H 3.62 -0.38 0.52
O 1.57 -0.50 0.26
C -1.86 0.35 0.84
H 0.06 -1.39 -2.09
S -2.04 -0.28 -1.92
C -1.23 0.46 -0.50

Rotational constants (GHz): 2.499, 0.547, 0.473

### C[S@](=O)[N@]1C[C@H]1C(=O)O, C4H7NO3S

16
C[S@](=O)[N@]1C[C@H]1C(=O)O
H -0.57 2.01 -1.41
H -0.72 -0.00 3.41
O -0.18 0.25 2.64
O 1.71 0.72 -1.70
C 1.34 -1.73 -0.87
C -1.09 1.30 -0.78
C -1.03 0.37 1.60
H 0.59 -2.51 -0.84
C -0.31 0.78 0.36
H 0.71 1.11 0.47
N -0.62 -0.08 -0.80
H -2.16 1.39 -0.68
S 0.72 -0.36 -1.84
O -2.21 0.18 1.69
H 1.57 -1.36 0.13
H 2.25 -2.07 -1.37

Rotational constants (GHz): 2.715, 0.888, 0.806